## Effects of one substituent (calculated, isolated molecules, 298.15 K, ±0.5 kcal/mol)

### Bond dissociation enthalpy

substituent	molecule	product	bond dissociation enthalpy (kcal/mol)
acetyl	CC(=O)COC(=O)NCC#N	CC(=O)COC(=O)[N]CC#N + [H]	108.6
tert-butyl	CC(C)(C)COC(=O)NCC#N	CC(C)(C)COC(=O)[N]CC#N + [H]	109.2
acetoxy	CC(=O)OCOC(=O)NCC#N	CC(=O)OCOC(=O)[N]CC#N + [H]	109.4
carbamoyl	N#CCNC(=O)OCC(N)=O	N#CC[N]C(=O)OCC(N)=O + [H]	109.9
methoxy	COCOC(=O)NCC#N	COCOC(=O)[N]CC#N + [H]	110.3

substituent	molecule	product	bond dissociation enthalpy (kcal/mol)
benzyl	Sc1cscc1Cc1ccccc1	Sc1cs[c]c1Cc1ccccc1 + [H]	117.3
dimethylamino	CN(C)c1cscc1S	CN(C)c1[c]scc1S + [H]	117.6
phenyl	Sc1cscc1-c1ccccc1	Sc1cs[c]c1-c1ccccc1 + [H]	117.7
amino	Nc1cscc1S	Nc1[c]scc1S + [H]	118.2
nitro	O=[N+]([O-])c1cscc1S	O=[N+]([O-])c1[c]scc1S + [H]	120.2

### Deprotonation enthalpy

substituent	molecule	product	deprotonation enthalpy (kcal/mol)
4-methylphenyl	COC(O)(CC(F)(F)F)c1ccc(C)cc1	COC([O-])(CC(F)(F)F)c1ccc(C)cc1	350.4
4-aminophenyl	COC(O)(CC(F)(F)F)c1ccc(N)cc1	COC([O-])(CC(F)(F)F)c1ccc(N)cc1	351.8
vinyl	C=CC(O)(CC(F)(F)F)OC	C=CC([O-])(CC(F)(F)F)OC	352.1
ethyl	CCC(O)(CC(F)(F)F)OC	CCC([O-])(CC(F)(F)F)OC	354.3
H	COC(O)CC(F)(F)F	COC([O-])CC(F)(F)F	355.3